Calculated positions (Å) and forces (meV/Å, ±9), distorted molecules. Atoms in the order of the SMILES, hydrogens last

# CC(=O)O[C@@H]1O[C@@H]1CF

Energy above the relaxed shape: 1228 meV

Positions:
C1 2.684 -0.466 0.596
C2 1.400 -1.259 0.304
O3 1.146 -2.325 0.256
O4 0.335 -0.213 0.313
C5 -0.931 -0.730 0.137
O6 -1.338 -0.730 -1.250
C7 -1.978 0.221 -0.321
C8 -1.666 1.621 -0.546
F9 -2.542 2.145 -1.346
H10 3.471 -1.172 0.787
H11 2.937 0.122 -0.354
H12 2.635 0.226 1.337
H13 -0.999 -1.671 0.614
H14 -3.019 -0.025 -0.124
H15 -0.659 1.763 -0.933
H16 -1.749 2.203 0.389

Forces:
C1 277 -1744 -4287
C2 1023 12154 2067
O3 -1648 -9999 -904
O4 1202 -548 18
C5 416 1153 -2092
O6 -461 323 1043
C7 686 -2811 277
C8 2299 633 2635
F9 -2618 1506 -2872
H10 377 -221 15
H11 -297 -920 1214
H12 -750 1710 2227
H13 -966 -691 583
H14 117 122 16
H15 37 -216 -33
H16 307 -452 93

# C/N=C(\C[C@@H]1CO1)c1ccncc1

Energy above the relaxed shape: 2847 meV

Positions:
C1 -1.077 1.773 -2.146
N2 -0.398 1.529 -0.796
C3 0.173 0.395 -0.453
C4 0.105 -0.769 -1.391
C5 -1.138 -1.714 -1.215
C6 -2.355 -1.252 -0.569
O7 -1.442 -2.087 0.040
C8 0.832 0.374 0.715
C9 1.252 1.511 1.467
C10 1.937 1.589 2.641
N11 2.181 0.339 3.282
C12 1.789 -0.796 2.719
C13 1.182 -0.915 1.344
H14 -1.625 2.538 -2.084
H15 -1.778 0.867 -2.379
H16 -0.261 1.622 -2.980
H17 0.165 -0.537 -2.472
H18 0.987 -1.399 -1.212
H19 -1.127 -2.497 -1.896
H20 -3.274 -1.662 -0.873
H21 -2.419 -0.244 -0.174
H22 0.992 2.435 0.998
H23 2.099 2.398 3.186
H24 2.081 -1.744 3.177
H25 0.910 -1.781 0.938

Forces:
C1 5148 -10103 -245
N2 -216 312 -670
C3 -3823 2509 -6314
C4 -24 -1953 -183
C5 2059 2969 -1069
C6 -410 1461 -695
O7 264 -1681 3403
C8 4136 -3634 7176
C9 -581 1427 -1534
C10 -1572 -7800 -1403
N11 -86 1056 -129
C12 -157 85 -3166
C13 1136 6861 3277
H14 -3538 6364 80
H15 934 1437 409
H16 -1609 1156 1449
H17 -128 453 686
H18 -135 -39 -61
H19 -299 -1211 -1447
H20 -1032 -691 -141
H21 189 -20 -38
H22 -143 572 -258
H23 1018 3444 1941
H24 -218 468 283
H25 -912 -3440 -1351

# CC(=O)NCOC(=O)/C=C/c1ccc(F)cc1

Energy above the relaxed shape: 5836 meV

Positions:
C1 2.349 -3.992 2.452
C2 0.950 -3.763 2.390
O3 0.159 -3.814 3.297
N4 0.299 -3.636 1.149
C5 -1.043 -3.264 0.881
O6 -1.079 -1.916 0.835
C7 -0.394 -1.163 -0.387
O8 0.131 -1.873 -1.160
C9 -0.846 0.286 -0.267
C10 -0.250 0.929 -1.181
C11 -0.416 2.358 -1.188
C12 -1.164 3.193 -0.523
C13 -1.221 4.597 -0.522
C14 -0.667 5.188 -1.599
F15 -0.652 6.449 -1.847
C16 0.174 4.298 -2.572
C17 0.252 3.013 -2.296
H18 2.458 -4.914 3.290
H19 2.739 -4.360 1.522
H20 2.774 -3.338 2.862
H21 1.015 -3.541 0.365
H22 -1.281 -3.594 -0.168
H23 -1.534 -3.566 1.659
H24 -1.327 0.672 0.663
H25 0.330 0.403 -1.958
H26 -1.562 2.697 0.454
H27 -1.612 5.200 0.201
H28 0.563 4.935 -3.411
H29 0.824 2.518 -3.067

Forces:
C1 -4007 -12491 -2721
C2 -5751 -103 -2110
O3 157 218 2616
N4 5722 -1130 -2134
C5 4462 928 -5443
O6 -63 5417 -1401
C7 -4377 -2399 4672
O8 1035 654 -1300
C9 62 -5130 3514
C10 913 3096 -2282
C11 3176 720 -5804
C12 -2537 -403 6978
C13 911 -854 -2516
C14 2956 -4086 -2585
F15 -215 2024 -58
C16 -2735 6015 1645
C17 724 -1693 -911
H18 -277 2199 -2364
H19 500 195 -272
H20 6575 9879 5392
H21 -1905 -88 1148
H22 -229 -656 1286
H23 -3743 -1911 3992
H24 295 -743 -1212
H25 -309 634 436
H26 4 1117 -1667
H27 -1431 962 1995
H28 -54 -1397 748
H29 138 -974 362

# NC(=O)[C@@H]1C=CCC[C@@H]1C(F)F

Energy above the relaxed shape: 1449 meV

Positions:
N1 -0.670 1.081 2.701
C2 -0.189 1.049 1.427
O3 0.521 2.028 1.133
C4 -0.500 -0.244 0.653
C5 0.398 -1.355 1.100
C6 1.271 -1.768 0.177
C7 1.511 -1.342 -1.186
C8 0.851 0.021 -1.446
C9 -0.527 -0.020 -0.907
C10 -1.315 1.276 -1.242
F11 -2.521 1.336 -0.552
F12 -1.536 1.295 -2.586
H13 -0.493 1.906 3.265
H14 -1.464 0.390 3.114
H15 -1.593 -0.476 0.931
H16 0.333 -1.668 2.035
H17 1.862 -2.629 0.472
H18 1.070 -2.101 -1.897
H19 2.530 -1.183 -1.421
H20 1.477 0.783 -0.903
H21 0.761 0.268 -2.515
H22 -1.115 -0.756 -1.315
H23 -0.715 2.273 -1.019

Forces:
N1 -3211 -2623 2089
C2 1010 1652 1150
O3 -733 -1737 -988
C4 -2430 1076 -110
C5 256 2513 -5517
C6 778 -2211 2151
C7 -1994 849 -2023
C8 860 271 -328
C9 -240 3001 2851
C10 1823 1889 854
F11 892 -224 -912
F12 -595 -202 259
H13 30 -319 -469
H14 2777 2298 -1703
H15 1501 190 -222
H16 -129 -1647 3842
H17 262 -18 95
H18 632 595 605
H19 1213 -515 -26
H20 -827 -429 -649
H21 572 -103 289
H22 -1133 -2149 -1107
H23 -1314 -2158 -132

# CC#CC[SiH3]

Energy above the relaxed shape: 456 meV

Positions:
C1 -1.452 -0.151 -2.398
C2 -0.974 0.053 -0.957
C3 -0.577 0.135 0.196
C4 -0.044 0.216 1.477
Si5 1.758 0.078 1.459
H6 -0.795 -0.706 -3.004
H7 -2.384 -0.736 -2.400
H8 -1.750 0.790 -2.828
H9 -0.248 1.240 1.847
H10 -0.530 -0.509 2.170
H11 2.307 0.151 2.920
H12 2.110 -1.242 0.930
H13 2.402 1.002 0.550

Forces:
C1 -1340 316 2566
C2 20 -439 -731
C3 -1415 -483 -3839
C4 -878 929 2553
Si5 1719 -1079 1366
H6 1197 -290 -594
H7 220 70 322
H8 358 378 -283
H9 -97 -416 269
H10 452 513 -320
H11 -396 142 -1216
H12 78 -270 14
H13 83 629 -107

# C#CC/C(O)=C\C(=C)C

Energy above the relaxed shape: 4475 meV

Positions:
C1 -0.773 -3.366 1.861
C2 -0.566 -2.434 1.023
C3 -0.561 -1.462 -0.133
C4 -0.977 -0.118 0.497
O5 -1.919 -0.232 1.407
C6 -0.428 1.184 0.074
C7 0.574 1.372 -0.866
C8 0.443 0.820 -2.012
C9 1.635 2.377 -0.230
H10 -0.830 -4.081 2.503
H11 -1.215 -1.891 -0.734
H12 0.355 -1.344 -0.443
H13 -2.064 -1.149 2.035
H14 -0.808 1.886 0.886
H15 -0.038 0.028 -2.296
H16 1.458 1.041 -2.549
H17 2.243 1.858 0.582
H18 1.238 3.224 -0.091
H19 2.418 2.535 -1.114

Forces:
C1 1244 7826 -6942
C2 -577 -3841 2583
C3 -1614 1162 6922
C4 2245 1728 -2930
O5 -2436 -1577 3673
C6 -5108 -4487 6191
C7 429 3071 4216
C8 7842 3316 -3023
C9 5017 -8038 -5101
H10 -330 -3913 3631
H11 -2862 -1263 -3442
H12 4777 234 -2276
H13 1536 3360 -3261
H14 898 -182 -1508
H15 -3477 -3733 -1505
H16 -2000 -750 -147
H17 -1319 988 -779
H18 -2972 6232 1894
H19 -1292 -132 1803

# C#C[C@@H]1NC(=O)[C@@H]1CC

Energy above the relaxed shape: 198 meV

Positions:
C1 -1.202 1.586 -1.942
C2 -1.202 0.985 -0.878
C3 -1.268 0.275 0.378
N4 -1.141 1.123 1.585
C5 0.026 0.574 1.991
O6 0.821 0.865 2.909
C7 0.062 -0.463 0.850
C8 1.232 -0.463 -0.061
C9 1.108 -1.476 -1.186
H10 -1.142 2.150 -2.813
H11 -2.154 -0.354 0.410
H12 -1.623 1.943 1.853
H13 -0.169 -1.450 1.206
H14 2.108 -0.694 0.544
H15 1.393 0.524 -0.458
H16 1.991 -1.434 -1.828
H17 1.030 -2.456 -0.778
H18 0.267 -1.232 -1.791

Forces:
C1 78 -1182 2231
C2 -112 995 -1655
C3 134 -214 496
N4 207 -1091 -794
C5 2824 640 2207
O6 -2094 -740 -2155
C7 -1360 909 402
C8 797 -243 9
C9 881 821 70
H10 4 450 -851
H11 -35 -59 -23
H12 -337 697 274
H13 -88 -483 204
H14 104 9 47
H15 34 466 -202
H16 -66 -69 88
H17 -200 -842 153
H18 -769 -65 -503

# CO/C(C)=N/CCC(C)=O

Energy above the relaxed shape: 522 meV

Positions:
C1 -2.331 -2.145 -0.301
O2 -1.262 -2.214 0.717
C3 -0.698 -1.087 1.033
C4 0.300 -1.225 2.082
N5 -0.984 -0.023 0.452
C6 -0.360 1.217 0.801
C7 0.340 1.809 -0.384
C8 1.514 1.034 -0.915
C9 1.900 1.222 -2.330
O10 2.109 0.328 -0.154
H11 -2.666 -3.157 -0.407
H12 -3.047 -1.434 0.002
H13 -1.860 -1.784 -1.245
H14 -0.042 -0.787 3.038
H15 0.426 -2.339 2.353
H16 1.261 -0.859 1.836
H17 -1.116 1.910 1.175
H18 0.423 1.125 1.577
H19 -0.422 1.878 -1.206
H20 0.630 2.829 -0.221
H21 1.203 0.688 -2.937
H22 1.909 2.246 -2.592
H23 2.891 0.736 -2.465

Forces:
C1 2756 161 -409
O2 -1959 -1983 -1126
C3 974 872 342
C4 140 -2907 2789
N5 -1120 1364 -1332
C6 1066 -35 1039
C7 -1836 137 -2119
C8 -854 830 780
C9 1453 -1429 232
O10 1102 -1181 577
H11 -332 -290 95
H12 -973 540 362
H13 -473 -310 639
H14 159 121 -546
H15 -179 1610 -588
H16 755 576 -382
H17 18 3 -110
H18 -444 -87 45
H19 575 -8 448
H20 379 615 278
H21 -623 -202 -559
H22 20 1040 -406
H23 -602 561 -47